Enthalpies of isomers of C14H21ClN3O5P, calculated (gas phase, 298.15 K, ±1.4 kJ/mol)

isomer,enthalpy above the lowest of these (kJ/mol)
CP(C)[C@@H]1CC(C(=O)O)(C(=O)O)CCC[C@@H](Oc2c[nH]nn2)[C@H]1Cl,8.0
CP(C)[C@@H]1CC(C(=O)O)(C(=O)O)CCC[C@H](Oc2c[nH]nn2)[C@H]1Cl,20.7
CP(C)[C@@H]1CC(C(=O)O)(C(=O)O)CCC[C@H](Oc2c[nH]nn2)[C@@H]1Cl,0.0
CP(C)[C@@H]1CC(C(=O)O)(C(=O)O)CCC[C@@H](Oc2c[nH]nn2)[C@@H]1Cl,10.3